# Enthalpies of isomers, computed (gas phase, 298.15 K)

## C12H11FO3 (±0.3 kcal/mol)

isomer	ΔH relative to the lowest isomer listed (kcal/mol)
CC(=O)[C@@H](O)/C=C\C(=O)c1ccc(F)cc1	0.5
CC(=O)[C@@H](O)/C=C/C(=O)c1ccc(F)cc1	0.0

## C10H6BClF2N6O4 (±0.3 kcal/mol)

isomer	ΔH relative to the lowest isomer listed (kcal/mol)
N#Cn1cnnc1B(O)OC(=C/c1onnc1Cl)/C(O)=C\C(F)F	4.7
N#Cn1cnnc1B(O)OC(=C/c1onnc1Cl)/C(O)=C/C(F)F	4.0
N#Cn1cnnc1B(O)OC(=C\c1onnc1Cl)/C(O)=C\C(F)F	3.4
N#Cn1cnnc1B(O)OC(=C\c1onnc1Cl)/C(O)=C/C(F)F	0.0

## C6H7N3 (±0.19 kcal/mol)

isomer	ΔH relative to the lowest isomer listed (kcal/mol)
N/N=C\c1ccncc1	3.1
N/N=C/c1ccncc1	0.0

## C5H9NS2 (±0.18 kcal/mol)

isomer	ΔH relative to the lowest isomer listed (kcal/mol)
N[C@@H]1C[C@H]2SC[C@@H]2S1	17.2
N[C@@H]1C[C@@H]2SC[C@H]2S1	16.5
N[C@@H]1C[C@H]2SC[C@H]2S1	0.1
N[C@@H]1C[C@@H]2SC[C@@H]2S1	0.0

## C16H23NS (±0.3 kcal/mol)

isomer	ΔH relative to the lowest isomer listed (kcal/mol)
CC(C)[C@H]1C[C@H](Sc2cncc3c2CCCC3)C1	0.5
CC(C)[C@H]1C[C@@H](Sc2cncc3c2CCCC3)C1	0.0

## C4H11BO4S (±0.5 kcal/mol)

isomer	ΔH relative to the lowest isomer listed (kcal/mol)
COC(CS)(OC)B(O)O	21.9
C[S@@](=O)[C@@H](CO)CB(O)O	16.3
COC(S)(CB(O)O)OC	15.8
CO[C@@](O)(CSC)B(O)O	13.0
CS(=O)(=O)CCCB(O)O	2.8
CS[C@@H](O)[C@H](O)CB(O)O	0.0